# Computed dissociation curves (gas phase, molecules kept rigid in the shapes that they have in contact, zero with the same shapes far apart, ±0.1 kcal/mol)

## C[S@@](=O)/C=N/N and ClC(Cl)Cl (chloroform), S···Cl

| distance (Å) | energy (kcal/mol) |
| --- | --- |
| 3.26 | -3.5 |
| 3.46 | -7.0 |
| 3.66 | -7.8 |
| 3.86 | -7.4 |
| 4.06 | -6.5 |
| 4.36 | -5.1 |
| 4.66 | -3.8 |
| 5.16 | -2.4 |
| 5.66 | -1.5 |
| 6.66 | -0.7 |
| 7.66 | -0.4 |
| 9.66 | -0.1 |

## C#CC#N and Cl (hydrogen chloride), N···Cl

| distance (Å) | energy (kcal/mol) |
| --- | --- |
| 2.96 | -1.9 |
| 3.16 | -4.1 |
| 3.36 | -4.6 |
| 3.56 | -4.3 |
| 3.76 | -3.8 |
| 4.06 | -2.9 |
| 4.36 | -2.2 |
| 4.86 | -1.5 |
| 5.36 | -1.0 |
| 6.36 | -0.5 |
| 7.36 | -0.3 |
| 9.36 | -0.1 |

## [C-]#[N+]C[SiH3] and O (water), C···H

| distance (Å) | energy (kcal/mol) |
| --- | --- |
| 1.78 | -2.3 |
| 1.98 | -4.5 |
| 2.18 | -5.0 |
| 2.38 | -4.7 |
| 2.58 | -4.1 |
| 2.88 | -3.3 |
| 3.18 | -2.5 |
| 3.68 | -1.7 |
| 4.18 | -1.1 |
| 5.18 | -0.6 |
| 6.18 | -0.3 |
| 8.18 | -0.2 |

## NC[N+](=O)[O-] and c1cc[nH]c1 (pyrrole), N···N

| distance (Å) | energy (kcal/mol) |
| --- | --- |
| 2.65 | -4.3 |
| 2.85 | -7.8 |
| 3.05 | -8.7 |
| 3.25 | -8.2 |
| 3.45 | -7.3 |
| 3.75 | -5.7 |
| 4.05 | -4.4 |
| 4.55 | -2.8 |
| 5.05 | -1.8 |
| 6.05 | -0.9 |
| 7.05 | -0.5 |
| 9.05 | -0.2 |

## CC(C)CCl and O=c1cc[nH]c(=O)[nH]1 (uracil), Cl···H

| distance (Å) | energy (kcal/mol) |
| --- | --- |
| 1.95 | -3.5 |
| 2.15 | -7.2 |
| 2.35 | -8.1 |
| 2.55 | -7.6 |
| 2.75 | -6.7 |
| 3.05 | -5.2 |
| 3.35 | -4.0 |
| 3.85 | -2.6 |
| 4.35 | -1.7 |
| 5.35 | -0.8 |
| 6.35 | -0.5 |
| 8.35 | -0.2 |

## O (water) and FC(F)F (fluoroform), O···C

| distance (Å) | energy (kcal/mol) |
| --- | --- |
| 2.65 | -1.1 |
| 2.85 | -3.4 |
| 3.05 | -3.9 |
| 3.25 | -3.6 |
| 3.45 | -3.1 |
| 3.75 | -2.4 |
| 4.05 | -1.8 |
| 4.55 | -1.2 |
| 5.05 | -0.8 |
| 6.05 | -0.4 |
| 7.05 | -0.2 |
| 9.05 | -0.1 |